Conformers (computed, gas phase, atoms numbered as in the SMILES, hydrogens last, ±0.1 kcal/mol)

**FC[C@H]1N[C@H]1c1ccc(F)cc1**

| conformer | shape | ΔE (kcal/mol) |
| --- | --- | --- |
| 1 | F1-C2-C3-N4 -159°; N4-C5-C6-C7 -11° | 0.00 |
| 2 | F1-C2-C3-N4 86°; N4-C5-C6-C7 174° | 0.30 |
| 3 | F1-C2-C3-N4 -161°; N4-C5-C6-C7 -43° | 2.48 |
| 4 | F1-C2-C3-N4 -36°; N4-C5-C6-C7 -10° | 3.81 |
| 5 | F1-C2-C3-N4 -26°; N4-C5-C6-C7 -37° | 3.88 |

**FC[C@H]1N[C@H]1c1ccccc1**

| conformer | shape | ΔE (kcal/mol) |
| --- | --- | --- |
| 1 | F1-C2-C3-N4 -162°; N4-C5-C6-C7 -40° | 0.00 |
| 2 | F1-C2-C3-N4 -24°; N4-C5-C6-C7 -34° | 1.44 |

**FC[C@H]1N[C@H]1c1cccs1**

| conformer | shape | ΔE (kcal/mol) |
| --- | --- | --- |
| 1 | F1-C2-C3-N4 74°; N4-C5-C6-C7 -28° | 0.00 |
| 2 | F1-C2-C3-N4 -160°; N4-C5-C6-C7 126° | 0.16 |
| 3 | F1-C2-C3-N4 79°; N4-C5-C6-C7 145° | 0.72 |
| 4 | F1-C2-C3-N4 -21°; N4-C5-C6-C7 141° | 1.87 |